Reaction enthalpies from bond strengths, calculated (gas phase, 298.15 K, bond dissociation enthalpies in kcal/mol, ±0.6 kcal/mol)

CC(=O)c1cccc(C=O)c1 + N -> CC(=O)c1cccc(N)c1 + C=O; broken C-C in CC(=O)c1cccc(C=O)c1 98.9, N-H in N 107.2; formed C-N in CC(=O)c1cccc(N)c1 104.6, C-H in C=O 88.1; ΔH 206.1 - 192.7 = 13.4 kcal/mol

CC(=O)c1cccc(CC(=O)O)c1 + N -> NO + CC(=O)c1cccc(CC=O)c1; broken O-C in CC(=O)c1cccc(CC(=O)O)c1 108.9, N-H in N 107.2; formed O-N in NO 63.6, C-H in CC(=O)c1cccc(CC=O)c1 89.4; ΔH 216.1 - 153.0 = 63.1 kcal/mol

CC(C)(C)c1cccc(C(C)(C)C)c1 + F -> CF + CC(C)c1cccc(C(C)(C)C)c1; broken C-C in CC(C)(C)c1cccc(C(C)(C)C)c1 76.1, F-H in F 136.3; formed C-F in CF 110.3, C-H in CC(C)c1cccc(C(C)(C)C)c1 87.0; ΔH 212.4 - 197.3 = 15.1 kcal/mol